# Isomers, calculated (gas phase, 298.15 K, from a machine-learned potential, ±0.3 kcal/mol)

## C11H21FO3SSi

isomer: ΔH relative to the lowest isomer listed (kcal/mol)
CC[Si@@](C)([C@@H](C=O)S(C)(=O)=O)[C@H]1C[C@@H](C)[C@@H]1F: 0.0
CC[Si@@](C)([C@H]1C[C@@H](C)[C@H]1F)[C@H](C=O)S(C)(=O)=O: 1.2
CC[Si@@](C)([C@@H]1C[C@@H](C)[C@H]1F)[C@@H](C=O)S(C)(=O)=O: 1.3
CC[Si@@](C)([C@@H](C=O)S(C)(=O)=O)[C@H]1C[C@H](C)[C@@H]1F: 1.8

## C9H17BO6S

CCO[C@@]1(C(=O)OC)OC[C@@H](B(O)OC)CS1: 0.0
CCO[C@@]1(C(=O)OC)OC[C@H](B(O)OC)CS1: 0.6